Distorted molecules: calculated positions (Å) and forces (eV/Å, ±0.009); atoms in the order of the SMILES, hydrogens last

# C#CC/C=C(\O)CCN

Energy above the relaxed shape: 1.66 eV

{"atoms": ["C", "C", "C", "C", "C", "O", "C", "C", "N", "H", "H", "H", "H", "H", "H", "H", "H", "H", "H", "H"],
 "positions": [[3.3, 1.2, 2.61], [2.86, 1.03, 1.44], [2.31, 0.85, 0.13], [1.31, -0.17, 0.1], [0.14, -0.17, -0.49], [-0.21, 1.05, -1.13], [-0.92, -1.23, -0.61], [-2.15, -0.88, -0.07], [-2.86, 0.13, -1.02], [3.81, 1.32, 3.59], [3.14, 0.71, -0.63], [1.9, 1.81, -0.2], [1.65, -1.1, 0.43], [-1.23, 0.98, -1.21], [-0.88, -1.52, -1.7], [-0.43, -2.09, 0.0], [-2.87, -1.81, 0.09], [-2.12, -0.45, 0.88], [-3.11, -0.27, -1.82], [-3.68, 0.57, -0.51]],
 "forces": [[-0.73, -0.49, -2.94], [2.33, 0.76, 5.49], [1.1, 2.68, -2.0], [0.25, -1.97, 0.02], [-2.09, 3.15, -1.76], [-1.74, -1.49, 0.49], [6.59, -2.81, -0.84], [-6.93, -0.48, -1.1], [1.1, 2.17, 6.56], [-0.88, -0.17, -1.47], [-0.66, -0.32, 0.83], [-0.08, -0.31, 0.22], [0.27, -1.54, 0.88], [1.56, 0.41, -0.05], [-0.67, 0.04, 1.1], [-1.1, 1.0, -1.14], [1.44, 1.56, -0.5], [0.38, 0.93, 1.31], [-1.56, -2.17, -3.81], [1.44, -0.93, -1.29]]}

# N#CCO/C=C/[C@@H]1CO1

Energy above the relaxed shape: 2.34 eV

{"atoms": ["N", "C", "C", "O", "C", "C", "C", "C", "O", "H", "H", "H", "H", "H", "H", "H"],
 "positions": [[2.19, -1.74, 1.73], [1.66, -1.95, 0.72], [0.99, -2.23, -0.56], [1.16, -1.2, -1.5], [0.48, -0.05, -1.26], [-0.28, 0.25, -0.2], [-0.95, 1.56, -0.11], [-1.28, 1.81, 1.16], [-2.3, 1.53, 0.36], [1.44, -3.12, -1.0], [-0.07, -2.42, -0.37], [0.64, 0.65, -2.07], [-0.43, -0.43, 0.62], [-0.78, 2.24, -0.94], [-1.06, 1.58, 2.09], [-1.38, 3.21, 1.29]],
 "forces": [[0.0, 0.01, 0.01], [-0.01, -0.01, -0.03], [0.02, -0.02, 0.0], [0.1, 0.02, 0.02], [-0.01, -0.15, -0.02], [-0.11, -0.54, -1.11], [2.03, -2.6, -4.42], [-1.49, 11.36, 2.31], [-2.4, -2.52, -1.27], [-0.01, 0.02, 0.0], [0.0, 0.0, 0.0], [0.0, 0.0, -0.01], [0.01, 0.0, 0.0], [0.23, 0.34, 0.51], [0.94, -2.55, 3.85], [0.71, -3.37, 0.15]]}

# C=CO[C@@H](/C=C/C(=O)O)[C@@H]1CO1

Energy above the relaxed shape: 1.08 eV

{"atoms": ["C", "C", "O", "C", "C", "C", "C", "O", "O", "C", "C", "O", "H", "H", "H", "H", "H", "H", "H", "H", "H", "H"],
 "positions": [[0.06, -3.11, 0.98], [1.01, -2.18, 1.08], [0.97, -0.89, 0.64], [-0.25, -0.4, 0.12], [-0.19, 1.09, 0.16], [0.85, 1.81, 0.56], [0.77, 3.29, 0.53], [-0.18, 3.94, 0.17], [1.91, 3.86, 0.98], [-0.49, -0.85, -1.3], [-1.78, -0.64, -1.94], [-1.38, -1.95, -1.52], [-0.88, -2.96, 0.48], [0.27, -4.08, 1.4], [1.96, -2.38, 1.55], [-1.09, -0.75, 0.74], [-1.08, 1.62, -0.18], [2.04, 1.22, 1.02], [1.77, 4.81, 0.93], [0.41, -0.87, -1.92], [-2.59, -0.21, -1.36], [-1.84, -0.5, -3.01]],
 "forces": [[0.02, -0.02, 0.02], [-0.04, -0.01, -0.02], [-0.03, -0.07, -0.02], [0.05, -0.06, -0.01], [0.34, -0.14, 0.14], [3.58, -1.84, 1.39], [0.35, 0.06, 0.12], [-0.03, -0.08, -0.01], [-0.03, 0.03, -0.01], [0.0, -0.01, -0.01], [0.0, 0.0, 0.02], [0.01, 0.02, 0.0], [0.0, 0.0, 0.0], [-0.01, 0.02, -0.01], [0.0, 0.0, 0.0], [-0.02, -0.01, 0.01], [0.02, 0.05, 0.01], [-4.19, 2.08, -1.63], [-0.01, -0.01, 0.0], [-0.01, 0.01, 0.01], [0.0, -0.01, -0.01], [0.0, 0.0, -0.01]]}